Electron affinities of radicals (computed, isolated molecules, 298.15 K, machine-learned potential, ±1.9 kJ/mol)

| radical | anion | electron affinity (kJ/mol) |
| --- | --- | --- |
| CC[N]CN | CC[N-]CN | 89 |
| CCNC[NH] | CCNC[NH-] | 93 |
| CC[N]CN(C)C | CC[N-]CN(C)C | 95 |
| CC[N]Cc1ccccc1 | CC[N-]Cc1ccccc1 | 108 |
| CN(C)CN[CH]C(=O)O | CN(C)CN[CH-]C(=O)O | 113 |
| CC[N]COC | CC[N-]COC | 119 |
| CC[N]CNC(C)=O | CC[N-]CNC(C)=O | 131 |
| [CH2]C(=O)NCNCC | [CH2-]C(=O)NCNCC | 163 |
| CCNC[N]C(C)=O | CCNC[N-]C(C)=O | 263 |